## Computed conformers (gas phase, atoms numbered as in the SMILES, hydrogens last, ±0.1 kcal/mol)

### CC#CCC[C@@H](N)Br

conformer: shape | ΔE (kcal/mol)
1: C3-C4-C5-C6 -58°; C4-C5-C6-N7 173°; C5-C6-N7-H17 57° | 0.00
2: C3-C4-C5-C6 66°; C4-C5-C6-N7 -67°; C5-C6-N7-H17 179° | 0.53
3: C3-C4-C5-C6 -176°; C4-C5-C6-N7 174°; C5-C6-N7-H17 56° | 0.85
4: C3-C4-C5-C6 178°; C4-C5-C6-N7 64°; C5-C6-N7-H17 -179° | 0.89
5: C3-C4-C5-C6 -83°; C4-C5-C6-N7 55°; C5-C6-N7-H17 50° | 2.24

18
CC#CCC[C@@H](N)Br conformer 1, 0.00 kcal/mol
C -1.8359 2.1526 1.9610
C -1.5534 1.0102 1.0964
C -1.3382 0.0668 0.3756
C -1.0245 -1.0671 -0.4946
C 0.4615 -1.4216 -0.4641
C 1.3774 -0.2876 -0.8641
N 2.7338 -0.6107 -0.6727
Br 0.9623 0.2052 -2.7931
H -2.7643 2.6378 1.6658
H -1.9311 1.8386 2.9987
H -1.0366 2.8889 1.9012
H -1.3264 -0.8352 -1.5159
H -1.5997 -1.9372 -0.1773
H 0.7462 -1.6999 0.5524
H 0.6465 -2.2795 -1.1132
H 1.1254 0.6338 -0.3502
H 3.0054 -1.4410 -1.1800
H 3.3513 0.1458 -0.9258

18
CC#CCC[C@@H](N)Br conformer 2, 0.53 kcal/mol
C 2.0619 0.5885 -2.4615
C 1.0303 -0.0627 -1.6581
C 0.1839 -0.6102 -0.9942
C -0.8391 -1.2824 -0.1900
C -0.7291 -1.0442 1.3183
C -0.9683 0.3736 1.8011
N 0.0021 1.2937 1.3908
Br -2.8762 0.9009 1.2509
H 3.0126 0.5986 -1.9319
H 1.7871 1.6166 -2.6896
H 2.2032 0.0602 -3.4025
H -1.8279 -0.9729 -0.5293
H -0.7646 -2.3562 -0.3666
H 0.2683 -1.3266 1.6617
H -1.4524 -1.6896 1.8141
H -1.0846 0.4019 2.8781
H -0.1812 2.2310 1.7129
H 0.1741 1.2797 0.3957

18
CC#CCC[C@@H](N)Br conformer 3, 0.85 kcal/mol
C 2.9070 -0.8409 -2.5783
C 1.9002 -0.2123 -1.7278
C 1.0748 0.3201 -1.0277
C 0.0684 0.9345 -0.1631
C -0.7268 -0.1177 0.6054
C -1.8450 0.4487 1.4504
N -2.6338 -0.5665 2.0242
Br -1.0309 1.6774 2.8505
H 2.4979 -1.0653 -3.5615
H 3.7644 -0.1836 -2.7095
H 3.2586 -1.7715 -2.1368
H -0.6128 1.5353 -0.7698
H 0.5523 1.6150 0.5368
H -0.0554 -0.7006 1.2383
H -1.1911 -0.8078 -0.1014
H -2.4681 1.1455 0.8987
H -2.0813 -1.2097 2.5736
H -3.3784 -0.2004 2.5980

18
CC#CCC[C@@H](N)Br conformer 4, 0.89 kcal/mol
C -3.1469 2.2405 0.8334
C -2.1232 1.2117 0.6726
C -1.2844 0.3539 0.5452
C -0.2376 -0.6524 0.3772
C 1.0425 -0.0369 -0.1991
C 2.1414 -1.0684 -0.3214
N 1.8216 -2.0946 -1.2319
Br 3.8363 -0.0744 -0.8156
H -3.0558 2.9998 0.0591
H -3.0536 2.7301 1.8009
H -4.1427 1.8070 0.7672
H -0.0168 -1.1109 1.3437
H -0.5880 -1.4512 -0.2752
H 1.3801 0.7758 0.4400
H 0.8399 0.3908 -1.1827
H 2.4131 -1.4928 0.6398
H 2.5446 -2.7951 -1.2971
H 1.6295 -1.7328 -2.1559

### CC(=O)[C@@H](Br)CCS

1: C1-C2-C4-Br5 76°; C2-C4-C6-C7 65°; C4-C6-C7-S8 58°; C6-C7-S8-H17 61° | 0.00
2: C1-C2-C4-Br5 72°; C2-C4-C6-C7 177°; C4-C6-C7-S8 -60°; C6-C7-S8-H17 -66° | 0.00
3: C1-C2-C4-Br5 86°; C2-C4-C6-C7 87°; C4-C6-C7-S8 -49°; C6-C7-S8-H17 -54° | 0.73
4: C1-C2-C4-Br5 -46°; C2-C4-C6-C7 55°; C4-C6-C7-S8 60°; C6-C7-S8-H17 -78° | 0.75
5: C1-C2-C4-Br5 76°; C2-C4-C6-C7 69°; C4-C6-C7-S8 180°; C6-C7-S8-H17 67° | 1.04

17
CC(=O)[C@@H](Br)CCS conformer 1, 0.00 kcal/mol
C 1.3860 -1.0890 -1.8512
C 0.7699 -1.0206 -0.4828
O 1.3297 -1.4260 0.5103
C -0.6045 -0.3705 -0.3817
Br -1.8741 -1.6983 -1.0623
C -0.9929 0.0295 1.0245
C -0.1000 1.1232 1.6010
S -0.0454 2.6517 0.6221
H 2.2861 -1.6939 -1.8178
H 1.6375 -0.0763 -2.1711
H 0.6798 -1.4961 -2.5723
H -0.6795 0.4607 -1.0778
H -0.9291 -0.8475 1.6689
H -2.0300 0.3662 1.0175
H -0.4169 1.3617 2.6133
H 0.9333 0.7855 1.6512
H -1.3496 2.9397 0.7084

17
CC(=O)[C@@H](Br)CCS conformer 2, 0.00 kcal/mol
C 2.5133 0.2088 1.2078
C 1.0116 0.1879 1.2818
O 0.3991 0.5636 2.2545
C 0.2651 -0.2905 0.0428
Br 0.5582 -2.2280 -0.0678
C -1.2117 0.0247 0.0810
C -1.9657 -0.3708 -1.1783
S -1.3660 0.4316 -2.6926
H 2.8222 0.9174 0.4378
H 2.9202 0.5106 2.1672
H 2.8972 -0.7689 0.9240
H 0.7349 0.0970 -0.8596
H -1.3052 1.1013 0.2438
H -1.6592 -0.4614 0.9483
H -1.8600 -1.4379 -1.3695
H -3.0261 -0.1610 -1.0641
H -1.7278 1.6755 -2.3570

17
CC(=O)[C@@H](Br)CCS conformer 3, 0.73 kcal/mol
C 1.9029 0.2584 -1.4754
C 1.2654 -0.0954 -0.1636
O 1.7451 0.1953 0.9070
C -0.0458 -0.8768 -0.2440
Br 0.5175 -2.7514 -0.3751
C -0.9576 -0.6814 0.9500
C -1.8722 0.5288 0.7924
S -1.0510 2.0698 0.2948
H 1.2521 0.9612 -1.9970
H 2.0041 -0.6303 -2.0973
H 2.8737 0.7121 -1.3052
H -0.5506 -0.6820 -1.1876
H -1.5848 -1.5632 1.0788
H -0.3360 -0.5811 1.8395
H -2.5994 0.3522 -0.0009
H -2.4270 0.6974 1.7126
H -0.1361 2.0864 1.2711

17
CC(=O)[C@@H](Br)CCS conformer 4, 0.75 kcal/mol
C 2.0918 0.6530 0.4842
C 1.0932 0.2707 -0.5708
O 0.9103 0.9435 -1.5630
C 0.2287 -0.9631 -0.3718
Br 1.3037 -2.4742 0.2288
C -0.9005 -0.7155 0.6206
C -1.7648 0.4854 0.2462
S -2.5761 0.3632 -1.3726
H 2.9918 0.0531 0.3549
H 2.3390 1.7041 0.3741
H 1.7119 0.4462 1.4837
H -0.1670 -1.2539 -1.3395
H -0.4816 -0.5577 1.6170
H -1.5150 -1.6143 0.6614
H -1.1963 1.4134 0.2788
H -2.5756 0.5778 0.9667
H -1.4935 0.6684 -2.0987

### CC(=O)[C@@H](Br)CCc1cccs1

1: C1-C2-C4-Br5 80°; C2-C4-C6-C7 62°; C4-C6-C7-C8 48°; C6-C7-C8-C9 -111° | 0.00
2: C1-C2-C4-Br5 73°; C2-C4-C6-C7 176°; C4-C6-C7-C8 -55°; C6-C7-C8-C9 108° | 0.15
3: C1-C2-C4-Br5 78°; C2-C4-C6-C7 65°; C4-C6-C7-C8 54°; C6-C7-C8-C9 71° | 0.43
4: C1-C2-C4-Br5 75°; C2-C4-C6-C7 177°; C4-C6-C7-C8 -58°; C6-C7-C8-C9 -76° | 0.73
5: C1-C2-C4-Br5 -67°; C2-C4-C6-C7 61°; C4-C6-C7-C8 63°; C6-C7-C8-C9 -97° | 1.35

### CC(=O)C[C@@H](Br)CCC#N

1: C1-C2-C4-C5 166°; C2-C4-C5-Br6 174°; C4-C5-C7-C8 -58°; C5-C7-C8-C9 74° | 0.00
2: C1-C2-C4-C5 171°; C2-C4-C5-Br6 153°; C4-C5-C7-C8 61°; C5-C7-C8-C9 -77° | 0.82
3: C1-C2-C4-C5 173°; C2-C4-C5-Br6 166°; C4-C5-C7-C8 173°; C5-C7-C8-C9 -179° | 1.23
4: C1-C2-C4-C5 176°; C2-C4-C5-Br6 169°; C4-C5-C7-C8 179°; C5-C7-C8-C9 -57° | 1.43
5: C1-C2-C4-C5 113°; C2-C4-C5-Br6 -67°; C4-C5-C7-C8 55°; C5-C7-C8-C9 52° | 1.58

### CC(=O)C[C@@H](Br)CCC1CC1

1: C1-C2-C4-C5 172°; C2-C4-C5-Br6 166°; C4-C5-C7-C8 174°; C5-C7-C8-C9 -60°; C7-C8-C9-C10 163° | 0.00
2: C1-C2-C4-C5 172°; C2-C4-C5-Br6 167°; C4-C5-C7-C8 173°; C5-C7-C8-C9 180°; C7-C8-C9-C10 -83° | 0.41
3: C1-C2-C4-C5 -135°; C2-C4-C5-Br6 67°; C4-C5-C7-C8 174°; C5-C7-C8-C9 -176°; C7-C8-C9-C10 81° | 0.86
4: C1-C2-C4-C5 167°; C2-C4-C5-Br6 172°; C4-C5-C7-C8 -52°; C5-C7-C8-C9 -172°; C7-C8-C9-C10 153° | 1.08
5: C1-C2-C4-C5 43°; C2-C4-C5-Br6 60°; C4-C5-C7-C8 174°; C5-C7-C8-C9 -60°; C7-C8-C9-C10 161° | 1.16

### CC(=O)C[C@@H](Br)CC[C@@H]1CO1

1: C1-C2-C4-C5 -144°; C2-C4-C5-Br6 68°; C4-C5-C7-C8 175°; C5-C7-C8-C9 -176°; C7-C8-C9-C10 140° | 0.00
2: C1-C2-C4-C5 168°; C2-C4-C5-Br6 166°; C4-C5-C7-C8 177°; C5-C7-C8-C9 -57°; C7-C8-C9-C10 -84° | 0.71
3: C1-C2-C4-C5 -126°; C2-C4-C5-Br6 65°; C4-C5-C7-C8 176°; C5-C7-C8-C9 -66°; C7-C8-C9-C10 146° | 0.74
4: C1-C2-C4-C5 168°; C2-C4-C5-Br6 174°; C4-C5-C7-C8 -50°; C5-C7-C8-C9 -173°; C7-C8-C9-C10 -91° | 0.87
5: C1-C2-C4-C5 169°; C2-C4-C5-Br6 172°; C4-C5-C7-C8 -54°; C5-C7-C8-C9 -176°; C7-C8-C9-C10 143° | 0.99